Enthalpies of isomers of C7H10N8O (computed, gas phase, 298.15 K, ±0.3 kcal/mol):

isomer: relative enthalpy (kcal/mol)
CC(C)(C)c1nc(/N=N/c2nnon2)n[nH]1: 0.0
CC(C)(C)c1nc(/N=N\c2nnon2)n[nH]1: 7.1